## Calculated reaction thermochemistry (isolated molecules, 298.15 K, ±4 kJ/mol)

reaction	ΔH (kJ/mol)	ΔG (kJ/mol)
COCC(OC(F)(F)F)(Sc1nc(F)ns1)B(O)OC(=O)OC + chlorine, ClCl -> COC(=O)OB(O)C(OC(F)(F)F)(Sc1nc(F)ns1)C(Cl)OC + hydrogen chloride, Cl	-113	-109
CC(=O)CC#CCC(F)(F)F + methanol, CO -> COC(C)(O)CC#CCC(F)(F)F	-42	16
C=Cc1ccc2nc(C(C)C)[nH]c2c1 + 1,3-butadiene, C=CC=C -> CC(C)c1nc2ccc(C3CC=CCC3)cc2[nH]1	-155	-93
CSCC(=O)NCc1ccccc1 + nitric acid, O[N+](=O)[O-] -> CSCC(=O)NCc1ccc([N+](=O)[O-])cc1 + water, O	-127	-121
COC(=O)CNC(=O)c1cccc(CO)c1 + chlorine, ClCl -> COC(=O)CNC(=O)c1ccc(Cl)c(CO)c1 + hydrogen chloride, Cl	-120	-115
COCCC(C)C(N)=O + methane, C -> COCCC(C)C + formamide, NC=O	43	31
C=CNC(C=C)P(C)C + hydrogen chloride, Cl -> C=CC(NC(C)Cl)P(C)C	-80	-34
CN(C)COC(=O)C(O)Cc1ccccc1 + chlorine, ClCl -> CN(C)COC(=O)C(O)Cc1cccc(Cl)c1 + hydrogen chloride, Cl	-121	-119